## Calculated proton affinities (gas phase, 298.15 K, machine-learned potential, ±1.9 kJ/mol)

### CS(=O)CF

{"ion_formed": "CS(=[OH+])CF", "atom": "O", "proton_affinity_kj_per_mol": 853}

### CS(=O)COC(F)(F)F

{"ion_formed": "CS(=[OH+])COC(F)(F)F", "atom": "O", "proton_affinity_kj_per_mol": 853}

### CS(=O)CS(C)(=O)=O

{"ion_formed": "CS(=[OH+])CS(C)(=O)=O", "atom": "O", "proton_affinity_kj_per_mol": 877}

### CS(=O)CS(C)=O

{"ion_formed": "CS(=O)CS(C)=[OH+]", "atom": "O", "proton_affinity_kj_per_mol": 906}